Relaxed molecules: calculated positions (Å); atoms in the order of the SMILES, hydrogens last

{"atoms": ["C", "S", "O", "O", "C", "O", "C", "C", "C", "Cl", "H", "H", "H", "H", "H", "H", "H", "H", "H"],
 "positions": [[1.024, 1.654, 1.368], [-0.437, 1.473, 0.398], [-1.421, 0.754, 1.155], [-0.756, 2.753, -0.178], [0.069, 0.434, -1.001], [0.925, 1.175, -1.821], [0.768, -0.808, -0.563], [0.181, -1.917, -0.11], [-1.284, -2.13, 0.047], [-1.758, -3.66, -0.757], [0.777, 2.38, 2.14], [1.819, 2.03, 0.729], [1.279, 0.696, 1.808], [-0.894, 0.222, -1.479], [0.491, 2.016, -2.008], [1.847, -0.754, -0.625], [0.808, -2.749, 0.183], [-1.556, -2.232, 1.094], [-1.884, -1.338, -0.382]]}

Bonds of each atom but hydrogen, with their lengths:
C1: S2 1.763, H11 1.088, H12 1.087, H13 1.085
S2: C1 1.763, O3 1.435, O4 1.439, C5 1.815
O3: S2 1.435
O4: S2 1.439
C5: S2 1.815, O6 1.398, C7 1.491, H14 1.096
O6: C5 1.398, H15 0.965
C7: C5 1.491, C8 1.334, H16 1.082
C8: C7 1.334, C9 1.489, H17 1.082
C9: C8 1.489, Cl10 1.792, H18 1.087, H19 1.082
Cl10: C9 1.792

Double bonds: S2=O3, S2=O4, C7=C8

SMILES: CS(=O)(=O)[C@@H](O)/C=C\CCl


{"atoms": ["C", "C", "C", "N", "O", "C", "O", "C", "C", "O", "C", "H", "H", "H", "H", "H", "H", "H", "H", "H", "H", "H", "H", "H"],
 "positions": [[3.84, -0.925, 1.588], [3.705, -0.026, 0.356], [2.603, 0.968, 0.535], [1.357, 0.794, 0.319], [1.132, -0.523, -0.154], [-0.178, -0.78, -0.456], [-0.438, -1.885, -0.842], [-1.175, 0.328, -0.285], [-2.547, -0.115, -0.738], [-3.427, 0.965, -0.519], [-4.738, 0.646, -0.925], [4.038, -0.336, 2.482], [2.925, -1.491, 1.744], [4.661, -1.626, 1.454], [4.635, 0.515, 0.187], [3.5, -0.635, -0.521], [2.822, 1.959, 0.916], [-0.849, 1.205, -0.841], [-1.197, 0.633, 0.761], [-2.875, -0.997, -0.179], [-2.532, -0.388, -1.798], [-4.777, 0.429, -1.996], [-5.364, 1.507, -0.71], [-5.12, -0.222, -0.377]]}

Bonds of each atom but hydrogen, with their lengths:
C1: C2 1.531, H12 1.089, H13 1.087, H14 1.088
C2: C1 1.531, C3 1.495, H15 1.089, H16 1.087
C3: C2 1.495, N4 1.276, H17 1.084
N4: C3 1.276, O5 1.417
O5: N4 1.417, C6 1.369
C6: O5 1.369, O7 1.199, C8 1.500
O7: C6 1.199
C8: C6 1.500, C9 1.511, H18 1.088, H19 1.090
C9: C8 1.511, O10 1.410, H20 1.095, H21 1.095
O10: C9 1.410, C11 1.409
C11: O10 1.409, H22 1.093, H23 1.086, H24 1.095

Double bonds: C3=N4, C6=O7

SMILES: CC/C=N\OC(=O)CCOC